Heats of reaction, calculated (isolated molecules, 298.15 K, from a machine-learned potential, ±0.6 kcal/mol):

| reaction | reaction enthalpy (kcal/mol) |
| --- | --- |
| FC(F)C1CCCN1 + chlorine (ClCl) → FC(F)C1CC(Cl)CN1 + hydrogen chloride (Cl) | -28.7 |
| FC(F)C1CCCSC1 + methane (C) → CC1CCCSC1 + FCF | 8.3 |
| FC(F)C1CCNC1 + methane (C) → CC1CCNC1 + FCF | 10.7 |
| FC(F)C1CCON1 + chlorine (ClCl) → FC(F)C1(Cl)CCON1 + hydrogen chloride (Cl) | -28.8 |
| FC(F)C1CNCS1 + chlorine (ClCl) → FC(F)C1(Cl)CNCS1 + hydrogen chloride (Cl) | -26.6 |
| FC(F)C1NCC1Br + methane (C) → CC1NCC1Br + FCF | 6.1 |